Geometry and vibrations, computed (gas phase, Å, at the energy minimum)

O=C(OCC1CC1)c1cccc(S)c1, C11H12O2S

Frequencies (harmonic, cm-1): 26, 36, 69, 82, 119, 134, 156, 192, 226, 251, 324, 337, 382, 415, 426, 463, 510, 553, 669, 689, 747, 757, 783, 813, 822, 851, 856, 917, 933, 936, 938, 953, 998, 1007, 1016, 1041, 1056, 1087, 1109, 1125, 1138, 1153, 1188, 1206, 1223, 1230, 1296, 1313, 1321, 1338, 1388, 1443, 1464, 1478, 1498, 1510, 1521, 1624, 1642, 1771, 2720, 3077, 3134, 3148, 3156, 3174, 3182, 3200, 3202, 3229, 3236, 3252
Zero-point energy: 5.595 eV
Entropy at 298.15 K (vibrations below 60 cm^-1 counted as 60): 489.0 J/(mol K)
Rotational constants (GHz): 1.572, 0.259, 0.235

26
C11H12O2S
O -0.34 -0.38 1.55
C -0.25 -0.48 0.35
O -1.22 -0.16 -0.51
C -2.44 0.37 0.07
C -2.44 1.86 0.07
C -3.26 2.56 1.12
C -1.76 2.59 1.19
C 0.97 -0.99 -0.35
C 1.05 -1.06 -1.74
C 2.21 -1.56 -2.32
C 3.28 -1.97 -1.53
C 3.19 -1.90 -0.14
S 4.58 -2.45 0.80
C 2.03 -1.40 0.45
H -2.55 -0.02 1.08
H -3.23 -0.03 -0.57
H -2.41 2.32 -0.91
H -3.78 3.46 0.84
H -3.78 1.94 1.84
H -1.26 3.52 0.96
H -1.28 1.98 1.95
H 0.22 -0.74 -2.34
H 2.29 -1.62 -3.40
H 4.18 -2.35 -1.99
H 4.06 -2.16 2.00
H 1.93 -1.33 1.52

O=C(O)[C@@H](CBr)[C@H]1CO1, C5H7BrO3

Frequencies (harmonic, cm-1): 53, 56, 81, 119, 171, 260, 278, 387, 461, 495, 592, 610, 636, 738, 831, 868, 870, 942, 978, 1057, 1094, 1128, 1159, 1167, 1177, 1225, 1247, 1291, 1295, 1309, 1400, 1468, 1479, 1539, 1822, 3034, 3117, 3117, 3167, 3190, 3215, 3770
Zero-point energy: 3.279 eV
Entropy at 298.15 K (vibrations below 60 cm^-1 counted as 60): 414.1 J/(mol K)
Rotational constants (GHz): 1.396, 0.855, 0.622

16
C5H7BrO3
O -1.32 1.12 -1.44
C -0.18 1.08 -1.06
O 0.77 1.94 -1.48
C 0.37 0.08 -0.07
C 1.14 0.75 1.06
Br 0.02 2.01 2.04
C -0.71 -0.83 0.44
C -0.94 -2.13 -0.17
O -0.22 -2.02 1.06
H 0.33 2.55 -2.09
H 1.11 -0.53 -0.61
H 1.46 0.01 1.79
H 1.98 1.32 0.70
H -1.53 -0.34 0.96
H -1.92 -2.59 -0.09
H -0.34 -2.43 -1.02

Oc1scnc1[C@@](O)(OC(F)(F)F)c1ccncn1, C9H6F3N3O3S

Frequencies (harmonic, cm-1): 39, 45, 65, 71, 80, 109, 176, 183, 225, 247, 283, 303, 333, 350, 368, 375, 424, 455, 514, 527, 547, 558, 582, 597, 631, 647, 680, 693, 722, 737, 751, 790, 794, 832, 850, 863, 898, 905, 986, 1012, 1025, 1028, 1033, 1098, 1168, 1194, 1208, 1220, 1232, 1264, 1279, 1295, 1308, 1337, 1345, 1423, 1475, 1495, 1513, 1530, 1585, 1610, 1640, 3188, 3196, 3204, 3236, 3249, 3644
Zero-point energy: 4.356 eV
Entropy at 298.15 K (vibrations below 60 cm^-1 counted as 60): 527.1 J/(mol K)
Rotational constants (GHz): 0.466, 0.317, 0.250

25
C9H6F3N3O3S
O 0.61 1.15 2.21
C 0.54 1.77 1.04
S 0.72 3.48 0.98
C 0.55 3.42 -0.74
N 0.36 2.23 -1.22
C 0.36 1.28 -0.23
C 0.25 -0.16 -0.68
O 0.04 -0.22 -2.03
O 1.43 -0.94 -0.31
C 2.66 -0.45 -0.56
F 3.09 0.36 0.41
F 3.50 -1.47 -0.62
F 2.74 0.24 -1.70
C -0.84 -0.94 0.03
C -1.83 -1.61 -0.68
C -2.76 -2.31 0.08
N -2.74 -2.34 1.41
C -1.76 -1.65 1.99
N -0.81 -0.96 1.36
H 0.21 0.25 2.08
H 0.60 4.31 -1.33
H 0.24 0.66 -2.39
H -1.85 -1.59 -1.75
H -3.56 -2.86 -0.40
H -1.73 -1.65 3.07

C=C[C@@H](OC)SC#N, C5H7NOS

Frequencies (harmonic, cm-1): 46, 68, 112, 143, 202, 227, 272, 330, 392, 420, 477, 546, 620, 692, 758, 961, 963, 993, 1008, 1116, 1166, 1185, 1230, 1277, 1324, 1377, 1450, 1483, 1500, 1517, 1691, 2208, 2999, 3020, 3094, 3166, 3167, 3189, 3266
Zero-point energy: 3.078 eV
Entropy at 298.15 K (vibrations below 60 cm^-1 counted as 60): 400.7 J/(mol K)
Rotational constants (GHz): 1.918, 1.579, 1.196

15
C5H7NOS
C 0.81 -0.66 -1.95
C -0.26 -0.97 -1.22
C -0.43 -0.54 0.20
O 0.72 0.04 0.69
C 0.72 0.24 2.09
S -1.93 0.58 0.33
C -1.42 1.78 -0.73
N -1.08 2.63 -1.45
H 1.63 -0.09 -1.53
H 0.88 -0.97 -2.98
H -1.08 -1.52 -1.63
H -0.76 -1.38 0.83
H 1.70 0.63 2.35
H 0.55 -0.71 2.61
H -0.05 0.95 2.39

c1ccc(Nc2cncc3c2CCCCC3)cc1, C16H18N2

Frequencies (harmonic, cm-1): 36, 48, 55, 98, 112, 176, 206, 233, 259, 273, 324, 337, 355, 386, 414, 454, 466, 488, 501, 524, 556, 595, 618, 629, 642, 704, 714, 761, 777, 800, 812, 836, 844, 855, 880, 900, 906, 917, 957, 968, 978, 983, 994, 1014, 1025, 1048, 1067, 1100, 1108, 1120, 1161, 1171, 1179, 1199, 1213, 1225, 1237, 1263, 1268, 1291, 1295, 1311, 1320, 1345, 1358, 1373, 1380, 1382, 1399, 1404, 1430, 1467, 1479, 1488, 1488, 1496, 1501, 1513, 1528, 1540, 1616, 1631, 1640, 1655, 3013, 3020, 3022, 3027, 3030, 3066, 3073, 3078, 3080, 3125, 3149, 3157, 3169, 3183, 3192, 3201, 3211, 3594
Zero-point energy: 8.399 eV
Entropy at 298.15 K (vibrations below 60 cm^-1 counted as 60): 505.2 J/(mol K)
Rotational constants (GHz): 0.761, 0.269, 0.230

36
C16H18N2
C -4.79 -0.01 -0.14
C -3.74 0.30 0.72
C -2.46 0.55 0.24
C -2.21 0.49 -1.13
N -0.94 0.69 -1.68
C 0.13 1.19 -0.89
C 0.57 2.50 -1.08
N 1.59 3.04 -0.43
C 2.19 2.27 0.48
C 1.85 0.95 0.75
C 0.79 0.37 0.03
C 0.43 -1.07 0.21
C 1.55 -2.03 -0.20
C 2.65 -2.22 0.84
C 3.46 -0.97 1.17
C 2.64 0.17 1.77
C -3.26 0.17 -2.00
C -4.54 -0.07 -1.51
H -5.78 -0.20 0.25
H -3.92 0.36 1.79
H -1.67 0.82 0.92
H -0.97 1.10 -2.60
H 0.06 3.13 -1.80
H 3.01 2.73 1.02
H -0.46 -1.29 -0.38
H 0.16 -1.26 1.25
H 1.98 -1.69 -1.15
H 1.10 -3.01 -0.40
H 2.19 -2.59 1.76
H 3.33 -3.00 0.50
H 4.24 -1.25 1.88
H 3.97 -0.61 0.27
H 3.31 0.87 2.28
H 1.97 -0.23 2.53
H -3.07 0.11 -3.07
H -5.34 -0.31 -2.19

C[Si](C)(C)[C@@H](N)C(=O)NCc1ccc(Cl)cc1, C12H19ClN2OSi

Frequencies (harmonic, cm-1): 20, 25, 36, 66, 75, 112, 125, 144, 153, 162, 176, 180, 191, 207, 217, 223, 257, 262, 274, 310, 319, 362, 385, 416, 437, 515, 538, 585, 620, 642, 649, 667, 681, 683, 704, 709, 734, 750, 773, 799, 816, 844, 852, 864, 868, 872, 876, 902, 966, 988, 1019, 1037, 1077, 1101, 1118, 1122, 1126, 1197, 1234, 1252, 1269, 1287, 1289, 1295, 1297, 1316, 1326, 1347, 1387, 1440, 1454, 1458, 1460, 1466, 1473, 1478, 1480, 1530, 1547, 1622, 1645, 1667, 1716, 3009, 3024, 3025, 3030, 3071, 3104, 3107, 3108, 3111, 3113, 3127, 3129, 3170, 3197, 3211, 3212, 3501, 3588, 3591
Zero-point energy: 7.996 eV
Entropy at 298.15 K (vibrations below 60 cm^-1 counted as 60): 604.9 J/(mol K)
Rotational constants (GHz): 0.584, 0.224, 0.193

36
C12H19ClN2OSi
C 0.59 -1.56 -0.05
Si 0.83 -0.89 -1.78
C 0.83 -2.30 -3.01
C 2.41 0.09 -1.91
C -0.64 0.24 -2.23
N -1.87 -0.56 -2.38
C -0.77 1.27 -1.13
O 0.03 2.19 -1.02
N -1.79 1.07 -0.26
C -1.87 1.82 0.98
C -0.94 1.27 2.03
C -1.37 0.27 2.91
C -0.50 -0.30 3.83
C 0.82 0.15 3.87
Cl 1.91 -0.55 5.01
C 1.27 1.15 3.02
C 0.38 1.71 2.10
H 1.36 -2.29 0.19
H 0.64 -0.76 0.70
H -0.38 -2.05 0.05
H 0.85 -1.94 -4.03
H -0.04 -2.96 -2.89
H 1.72 -2.92 -2.86
H 2.36 0.96 -1.25
H 3.27 -0.52 -1.62
H 2.57 0.44 -2.93
H -0.36 0.79 -3.13
H -2.58 -0.03 -2.87
H -1.70 -1.39 -2.92
H -2.30 0.20 -0.38
H -1.61 2.85 0.75
H -2.90 1.79 1.33
H -2.39 -0.07 2.87
H -0.83 -1.07 4.51
H 2.29 1.48 3.07
H 0.72 2.47 1.41